Enthalpies of homolysis (computed, isolated molecules, 298.15 K, machine-learned potential, ±0.02 eV):

**CC#CC(C)C(=O)O**

| bond | radicals formed | enthalpy of homolysis (eV) |
| --- | --- | --- |
| C-C | CC#C[CH]C(=O)O + methyl radical ([CH3]) | 3.187 |
| C-C | CC#C[CH]C + O=[C]O | 3.389 |
| C-H | CC#C[C](C)C(=O)O + hydrogen atom ([H]) | 3.523 |
| C-H | [CH2]C#CC(C)C(=O)O + hydrogen atom ([H]) | 3.957 |
| C-H | [CH2]C(C#CC)C(=O)O + hydrogen atom ([H]) | 4.494 |
| C-O | CC#CC(C)[C]=O + hydroxyl radical ([OH]) | 4.721 |
| O-H | CC#CC(C)C([O])=O + hydrogen atom ([H]) | 4.729 |
| C-C | [C]#CC + C[CH]C(=O)O | 4.950 |
| C-C | methyl radical ([CH3]) + [C]#CC(C)C(=O)O | 5.473 |

**O=[N+]([O-])CC=NCBr**

| bond | radicals formed | enthalpy of homolysis (eV) |
| --- | --- | --- |
| C-N | O=[N+][O-] + [CH2]C=NCBr | 2.003 |
| C-Br | [CH2]N=CC[N+](=O)[O-] + bromine atom ([Br]) | 2.446 |
| C-N | [N]=CC[N+](=O)[O-] + [CH2]Br | 3.252 |
| C-H | O=[N+]([O-])CC=N[CH]Br + hydrogen atom ([H]) | 3.723 |
| C-H | O=[N+]([O-])[CH]C=NCBr + hydrogen atom ([H]) | 3.831 |
| C-C | [CH2][N+](=O)[O-] + [CH]=NCBr | 3.855 |
| C-H | O=[N+]([O-])C[C]=NCBr + hydrogen atom ([H]) | 4.257 |

**C#CCC(C)S**

| bond | radicals formed | enthalpy of homolysis (eV) |
| --- | --- | --- |
| C-C | C#C[CH2] + C[CH]S | 3.164 |
| C-S | C#CC[CH]C + sulfanyl radical ([SH]) | 3.251 |
| C-C | C#CC[CH]S + methyl radical ([CH3]) | 3.674 |
| S-H | C#CCC(C)[S] + hydrogen atom ([H]) | 3.823 |
| C-H | C#C[CH]C(C)S + hydrogen atom ([H]) | 3.859 |
| C-H | C#CC[C](C)S + hydrogen atom ([H]) | 4.055 |
| C-H | C#CCC([CH2])S + hydrogen atom ([H]) | 4.374 |
| C-C | [C]#C + [CH2]C(C)S | 5.400 |
| C-H | [C]#CCC(C)S + hydrogen atom ([H]) | 5.785 |

**COC=S**

| bond | radicals formed | enthalpy of homolysis (eV) |
| --- | --- | --- |
| C-O | methyl radical ([CH3]) + [O]C=S | 2.830 |
| C-O | methoxy radical (C[O]) + [CH]=S | 4.150 |
| C-H | CO[C]=S + hydrogen atom ([H]) | 4.181 |
| C-H | [CH2]OC=S + hydrogen atom ([H]) | 4.310 |

**C=CCc1ccnnc1**

| bond | radicals formed | enthalpy of homolysis (eV) |
| --- | --- | --- |
| C-H | C=C[CH]c1ccnnc1 + hydrogen atom ([H]) | 3.550 |
| C-C | allyl radical ([CH2]C=C) + [c]1ccnnc1 | 3.800 |
| C-C | vinyl radical ([CH]=C) + [CH2]c1ccnnc1 | 3.855 |
| C-H | C=CCc1[c]nncc1 + hydrogen atom ([H]) | 4.691 |
| C-H | C=[C]Cc1ccnnc1 + hydrogen atom ([H]) | 4.696 |
| C-H | C=CCc1c[c]nnc1 + hydrogen atom ([H]) | 4.715 |
| C-H | C=CCc1[c]cnnc1 + hydrogen atom ([H]) | 4.837 |
| C-H | [CH]=CCc1ccnnc1 + hydrogen atom ([H]) | 4.839 |

**C=Cc1cncc(O)c1**

| bond | radicals formed | enthalpy of homolysis (eV) |
| --- | --- | --- |
| O-H | C=Cc1cncc([O])c1 + hydrogen atom ([H]) | 3.845 |
| C-H | C=[C]c1cncc(O)c1 + hydrogen atom ([H]) | 4.493 |
| C-H | C=Cc1cn[c]c(O)c1 + hydrogen atom ([H]) | 4.611 |
| C-H | C=Cc1[c]ncc(O)c1 + hydrogen atom ([H]) | 4.661 |
| C-H | [CH]=Cc1cncc(O)c1 + hydrogen atom ([H]) | 4.819 |
| C-O | C=Cc1c[c]cnc1 + hydroxyl radical ([OH]) | 4.822 |
| C-H | C=Cc1[c]c(O)cnc1 + hydrogen atom ([H]) | 4.893 |
| C-C | vinyl radical ([CH]=C) + Oc1c[c]cnc1 | 5.039 |